**Geometry and vibrations of CS[C@@H]1CN[C@H](N(C)C(=O)O)C[C@@H]1Oc1ccccn1, C13H19N3O3S, computed (gas phase, Å, at the energy minimum)**

Harmonic vibrations (cm^-1): 36, 43, 50, 53, 68, 79, 97, 125, 142, 151, 175, 187, 214, 234, 251, 276, 285, 311, 355, 380, 402, 418, 428, 510, 524, 531, 573, 586, 610, 635, 654, 673, 742, 750, 766, 791, 795, 800, 849, 865, 882, 890, 915, 962, 973, 976, 980, 997, 1006, 1008, 1023, 1051, 1063, 1077, 1098, 1108, 1125, 1154, 1158, 1161, 1170, 1189, 1206, 1252, 1277, 1284, 1287, 1294, 1317, 1326, 1333, 1344, 1353, 1357, 1380, 1401, 1418, 1425, 1454, 1468, 1470, 1473, 1488, 1494, 1496, 1505, 1506, 1510, 1525, 1621, 1649, 1813, 2966, 2976, 3023, 3040, 3047, 3062, 3089, 3103, 3114, 3118, 3137, 3153, 3174, 3180, 3196, 3216, 3222, 3399, 3510
Zero-point energy: 848.3 kJ/mol
Entropy at 298.15 K (vibrations below 60 cm^-1 counted as 60): 598.7 J/(mol K)
Rotational constants (GHz): 0.628, 0.171, 0.159

39
CS[C@@H]1CN[C@H](N(C)C(=O)O)C[C@@H]1Oc1ccccn1 C13H19N3O3S
H -1.17 -0.86 2.32
O 1.31 0.03 -0.73
H 3.26 -0.10 -2.35
C 3.44 -0.63 -1.43
S -1.27 -1.73 -1.26
H 0.12 -2.05 0.65
H -0.03 2.16 -0.06
H -3.26 0.17 1.60
H -3.20 4.39 1.02
C 0.28 0.06 0.26
H -3.27 0.55 -0.62
H 0.90 -1.97 -2.31
H -1.48 4.16 0.68
H 5.40 -1.33 -1.91
H -2.16 3.60 2.22
C 2.45 -0.64 -0.43
N -2.49 0.08 0.95
C 0.11 -2.64 -2.00
N -2.70 2.42 0.60
H -1.00 1.11 -1.09
O -3.80 3.48 -1.09
C -2.36 3.72 1.16
O -3.59 1.27 -1.20
H -0.30 -3.15 -2.87
H 5.66 -2.52 0.29
H 0.49 -3.38 -1.31
C 4.61 -1.31 -1.17
C -1.77 1.35 0.91
H -2.24 -1.94 1.41
H 0.75 0.20 1.24
C -3.38 2.46 -0.61
N 2.56 -1.26 0.72
H -1.36 1.58 1.90
C 3.72 -1.91 0.96
C -0.61 1.24 -0.08
H 3.79 -2.41 1.91
C -0.52 -1.24 0.32
C -1.63 -1.04 1.34
C 4.76 -1.97 0.05